Enthalpies of isomers, computed (isolated molecules, 298.15 K)

**C10H11NO2 (±2 kJ/mol)**

isomer: ΔH relative to the lowest isomer listed (kJ/mol)
- CO[C@@H](O)Cc1ccc(C#N)cc1: 0.0
- CO[C@@](O)(C#N)Cc1ccccc1: 20.7

**C10H9F3O2 (±1 kJ/mol)**

- O/C(=C\Oc1ccccc1)CC(F)(F)F: 0.0
- O/C(=C/Oc1ccccc1)CC(F)(F)F: 12.5

**C3H5NO3 (±1.4 kJ/mol)**

- N=C(O)CC(=O)O: 0.0
- O=C(CO)/N=C\O: 70.1
- O=C(O)C/C=N\O: 164.9
- CC(=O)O/C=N\O: 199.7
- C/[N+]([O-])=C/C(=O)O: 203.9
- O=CCC(=O)NO: 206.0
- COC(=O)/C=N/O: 226.0
- CC(=O)C[N+](=O)[O-]: 331.7
- CC(=O)N/C=[O+]\[O-]: 376.2
- O=[N+]([O-])/C=C/CO: 400.0
- CO/C=C/[N+](=O)[O-]: 422.1
- C=COC[N+](=O)[O-]: 425.5

**C7H13N3O3 (±2 kJ/mol)**

- CC(=O)NCN(C)C(=O)CC(N)=O: 0.0
- CC(=O)NCN(C=O)CNC(C)=O: 4.7
- CC(=O)C[C@@H](N)C(=O)NCC(N)=O: 17.8
- CC(=O)NCOC(=N)CNC(C)=O: 61.5
- CC(=O)NN1CCO[C@@H](C(N)=O)C1: 168.9
- CC(=O)N[C@@H]1CCC[C@@H]([N+](=O)[O-])N1: 313.8
- CN(C)[C@@H]1CCN([N+](=O)[O-])C(=O)C1: 485.5

**C6H14N2O2 (±0.8 kJ/mol)**

- C[C@H]1C[C@](O)(NOCN)C1: 0.0
- C[C@H]1C[C@@](O)(NOCN)C1: 5.1

**C4H9BO5S (±2 kJ/mol)**

- CS(=O)(=O)CC(=O)CB(O)O: 0.0
- CS(=O)(=O)[C@@H](C=O)CB(O)O: 34.2
- CS(=O)(=O)[C@@H](O)/C=C\B(O)O: 61.8

**C7H6F6 (±1 kJ/mol)**

- FC(F)(F)/C=C/[C@@H]1C[C@H]1C(F)(F)F: 0.0
- FC(F)(F)/C=C\[C@@H]1C[C@H]1C(F)(F)F: 6.1
- FC(F)(F)/C=C/[C@@H]1C[C@@H]1C(F)(F)F: 8.8
- FC(F)(F)/C=C\[C@@H]1C[C@@H]1C(F)(F)F: 10.6

**C7H9FO (±0.8 kJ/mol)**

- FC/C=C/C=C/[C@@H]1CO1: 0.0
- FC/C=C/C=C\[C@@H]1CO1: 6.3
- FC/C=C\C=C\[C@@H]1CO1: 7.4
- FC/C=C\C=C/[C@@H]1CO1: 14.7